Calculated tautomers (isolated molecules, 298.15 K, machine-learned potential, ±0.4 kcal/mol):

tautomer A	tautomer B	ΔH (A to B) (kcal/mol)	ΔG (A to B) (kcal/mol)	B at equilibrium (%)
N#CC(C=O)CCF	N#CC(=CO)CCF	1.1	2.0	3